Binding of pairs of molecules, computed (gas phase, best geometry found, against the relaxed molecules far apart, ±0.1 kcal/mol)

pair: interaction energy (kcal/mol); closest contact
CCCCCCl with F: -4.9; Cl···H 2.21 Å